Computed electron affinities of radicals (isolated molecules, 298.15 K, from a machine-learned potential, ±2 kJ/mol)

radical: anion; electron affinity (kJ/mol)
COC(=O)[C]1CC(C2CC2)C(=O)O1: COC(=O)[C-]1CC(C2CC2)C(=O)O1; 167.1
COC(=O)C1C[C](C2CC2)C(=O)O1: COC(=O)C1C[C-](C2CC2)C(=O)O1; 172.7
[CH2]S(=O)(=O)CC(=O)c1cccc(Br)c1: [CH2-]S(=O)(=O)CC(=O)c1cccc(Br)c1; 259.0
OC(c1ccccc1)c1ncccc1[S]: OC(c1ccccc1)c1ncccc1[S-]; 288.8
CS(=O)(=O)[CH]C(=O)c1cccc(Br)c1: CS(=O)(=O)[CH-]C(=O)c1cccc(Br)c1; 337.5